Reaction enthalpies from bond strengths, calculated (isolated molecules, 298.15 K, bond dissociation enthalpies in kJ/mol, from a machine-learned potential, ±1.9 kJ/mol)

COCC(N)CCN + hydrogen ([H][H]) -> methylamine (CN) + COCC(C)N; broken C-C in COCC(N)CCN 346.3, H-H in hydrogen ([H][H]) 435.4; formed C-H in methylamine (CN) 387.8, C-H in COCC(C)N 427.2; ΔH 781.7 - 815.0 = -33.3 kJ/mol